Bonds broken and formed (calculated, isolated molecules, 298.15 K, bond dissociation enthalpies in kJ/mol, ±2 kJ/mol):

O=CC(S)CCF + ClCl → Cl + O=CC(S)(Cl)CCF; broken H-C in O=CC(S)CCF 337, Cl-Cl in ClCl 242; formed H-Cl in Cl 431, C-Cl in O=CC(S)(Cl)CCF 258; ΔH 579 - 689 = -110 kJ/mol